Computed electron affinities of radicals (isolated molecules, 298.15 K, machine-learned potential, ±0.02 eV)

radical	anion	electron affinity (eV)
OB(O)C1CC[N]CC1	OB(O)C1CC[N-]CC1	1.002
[O]B(O)C1CCCS1	[O-]B(O)C1CCCS1	2.988
[O]B(O)C1CCNCC1	[O-]B(O)C1CCNCC1	3.049
[O]B(O)C1CCOC1	[O-]B(O)C1CCOC1	3.308